Enthalpies of isomers, calculated (gas phase, 298.15 K)

C9H19NO (±0.5 kcal/mol):

isomer,ΔH relative to the lowest isomer listed (kcal/mol)
CCN(C)C(=O)CC(C)(C)C,0.0
CCCN(C=O)CC(C)(C)C,0.6
CC(C)[C@H]1CCC[C@@H](CN)O1,8.4
CC(C)N1CCC(CO)CC1,16.0
C=CC[C@](N)(O)CC(C)(C)C,17.5
CN[C@H]1CCC[C@](C)(OC)C1,18.8
CO[C@@H]1CC[C@H](N(C)C)CC1,27.9
CC(C)/C(CC(C)(C)C)=N/O,35.6

C17H26N4O (±0.9 kcal/mol):

isomer,ΔH relative to the lowest isomer listed (kcal/mol)
CC(=O)N[C@H]1N[C@]2(Cc3cnccn3)CC[C@@H]2C[C@@H]1C(C)C,0.0
CC[C@H]1[C@@H](/N=C/[C@H]2CC[C@@H](O)N2)CN1CNc1ccccc1,32.4
C#CN1C[C@H](/N=C/[C@@]23CCCC[C@H]2CNCC3)C[C@H]1C(N)=O,38.1

C10H14S (±0.2 kcal/mol):

isomer,ΔH relative to the lowest isomer listed (kcal/mol)
C=C(C)[C@@H]1C=C[C@@H](SC)C=C1,0.0
C=C(C)[C@@H]1C=C[C@H](SC)C=C1,0.4

C9H11NOS (±0.2 kcal/mol):

isomer,ΔH relative to the lowest isomer listed (kcal/mol)
CSC/N=C/Oc1ccccc1,0.0
CSC/N=C\Oc1ccccc1,0.9

C13H16O (±0.2 kcal/mol):

isomer,ΔH relative to the lowest isomer listed (kcal/mol)
COc1cccc(/C=C/CC2CC2)c1,0.0
COc1cccc(/C=C\CC2CC2)c1,1.8

C9H16N2O2 (±0.2 kcal/mol):

isomer,ΔH relative to the lowest isomer listed (kcal/mol)
CCO[C@]1(C(N)=O)NCC[C@H]2C[C@H]21,0.0
CCO[C@]1(C(N)=O)NCC[C@@H]2C[C@@H]21,1.0
CCO[C@]1(C(N)=O)NCC[C@@H]2C[C@H]21,28.8
CCO[C@]1(C(N)=O)NCC[C@H]2C[C@@H]21,31.2

C14H16O (±0.2 kcal/mol):

isomer,ΔH relative to the lowest isomer listed (kcal/mol)
C=CCC(=C)/C=C/c1ccc(OC)cc1,0.0
C=CCC(=C)/C=C\c1ccc(OC)cc1,4.8

C7H12O2 (±0.4 kcal/mol):

isomer,ΔH relative to the lowest isomer listed (kcal/mol)
CC(=O)[C@H]1C[C@@H](C)CO1,0.0
O[C@H]1C[C@H](C2CC2)CO1,16.8
C=C[C@H]1C[C@H](CO)CO1,19.4
C=C[C@H]1CO[C@H](OC)C1,20.7
O[C@H]1CO[C@@H](C2CC2)C1,23.4